Geometry and vibrations (computed, gas phase, Å, at the energy minimum)

C=C[C@H](OC(=O)Cc1ccc(Cl)cc1)C(=O)OC, C13H13ClO4

Vibrational wavenumbers, cm⁻¹: 18, 29, 32, 41, 69, 82, 95, 125, 140, 154, 164, 220, 232, 258, 313, 321, 338, 345, 393, 400, 414, 469, 508, 563, 602, 627, 642, 668, 682, 712, 778, 811, 826, 840, 875, 893, 927, 950, 955, 966, 981, 998, 1024, 1036, 1038, 1072, 1117, 1119, 1146, 1165, 1185, 1198, 1221, 1222, 1277, 1296, 1311, 1316, 1318, 1332, 1342, 1374, 1440, 1451, 1478, 1483, 1496, 1505, 1530, 1623, 1646, 1697, 1802, 1804, 3065, 3080, 3083, 3147, 3152, 3164, 3180, 3185, 3186, 3189, 3212, 3213, 3260
Zero-point energy: 149.6 kcal/mol
Entropy at 298.15 K (vibrations below 60 cm^-1 counted as 60): 572.8 J/(mol K)
Rotational constants (GHz): 0.629, 0.235, 0.216

31
C=C[C@H](OC(=O)Cc1ccc(Cl)cc1)C(=O)OC C13H13ClO4
C 1.0792 -2.4567 -2.8597
C -0.0771 -1.8186 -3.0119
C -0.3867 -0.4655 -2.4475
O 0.7359 0.0102 -1.7172
C 0.6492 1.2977 -1.3218
O -0.2191 2.0483 -1.6779
C 1.7309 1.6237 -0.3238
C 1.2526 1.1832 1.0394
C 0.4311 2.0165 1.7957
C -0.0840 1.5934 3.0150
C 0.2261 0.3198 3.4726
Cl -0.4291 -0.2254 4.9809
C 1.0451 -0.5269 2.7383
C 1.5527 -0.0879 1.5219
C -1.6371 -0.5620 -1.5775
O -2.7272 -0.7605 -2.0445
O -1.3639 -0.4408 -0.2815
C -2.5063 -0.5024 0.5837
H 1.8945 -2.0217 -2.3019
H 1.2260 -3.4313 -3.3000
H -0.8934 -2.2606 -3.5679
H -0.6347 0.2336 -3.2469
H 2.6477 1.1041 -0.5936
H 1.8961 2.6976 -0.3482
H 0.1800 3.0009 1.4236
H -0.7201 2.2377 3.6035
H 1.2741 -1.5136 3.1126
H 2.1758 -0.7498 0.9356
H -2.1169 -0.3427 1.5828
H -3.2168 0.2744 0.3142
H -2.9846 -1.4747 0.5021

C=C[C@H](OC(=O)Cc1ccc(Cl)cc1)C1CC1, C14H15ClO2

Vibrational wavenumbers, cm⁻¹: 12, 14, 17, 58, 65, 80, 88, 136, 150, 201, 230, 281, 297, 331, 349, 384, 396, 400, 414, 462, 506, 518, 615, 642, 664, 685, 712, 776, 784, 826, 837, 841, 872, 886, 917, 929, 951, 962, 968, 972, 982, 996, 1014, 1022, 1037, 1058, 1084, 1118, 1120, 1133, 1153, 1172, 1198, 1203, 1223, 1224, 1226, 1290, 1303, 1309, 1321, 1324, 1339, 1355, 1436, 1440, 1470, 1478, 1484, 1520, 1531, 1623, 1646, 1698, 1783, 3083, 3091, 3146, 3146, 3147, 3153, 3161, 3165, 3185, 3185, 3212, 3213, 3234, 3242, 3249
Zero-point energy: 161.8 kcal/mol
Entropy at 298.15 K (vibrations below 60 cm^-1 counted as 60): 551.0 J/(mol K)
Rotational constants (GHz): 0.774, 0.210, 0.191

32
C=C[C@H](OC(=O)Cc1ccc(Cl)cc1)C1CC1 C14H15ClO2
C 2.2241 3.8955 -0.4983
C 1.9953 2.7012 0.0421
C 1.0658 1.6983 -0.5569
O 0.0824 1.3827 0.4677
C -1.1742 1.1726 0.0504
O -1.5634 1.3286 -1.0796
C -2.0298 0.6498 1.1795
C -1.8526 -0.8471 1.2606
C -2.4814 -1.6770 0.3330
C -2.2893 -3.0521 0.3623
C -1.4559 -3.5976 1.3300
Cl -1.2116 -5.3117 1.3746
C -0.8174 -2.7926 2.2622
C -1.0189 -1.4177 2.2186
C 1.7585 0.4301 -0.9560
C 1.0963 -0.4833 -1.9489
C 2.2994 0.3230 -2.3520
H 2.9249 4.5883 -0.0566
H 1.7141 4.2079 -1.3998
H 2.5078 2.3979 0.9480
H 0.5413 2.1240 -1.4119
H -1.7296 1.1172 2.1143
H -3.0633 0.9040 0.9569
H -3.1195 -1.2421 -0.4247
H -2.7767 -3.6965 -0.3541
H -0.1760 -3.2370 3.0085
H -0.5196 -0.7836 2.9388
H 2.3342 -0.0363 -0.1673
H 1.2219 -1.5458 -1.8091
H 0.1351 -0.1767 -2.3324
H 2.1395 1.1653 -3.0094
H 3.2385 -0.1893 -2.4903